**Reaction enthalpies from bond strengths, calculated (gas phase, 298.15 K, bond dissociation enthalpies in kcal/mol, from a machine-learned potential, ±0.5 kcal/mol)**

O=[N+]([O-])CCB(O)O + hydrogen bromide, Br → OB(O)CBr + nitromethane, C[N+](=O)[O-]; broken C-C in O=[N+]([O-])CCB(O)O 88.0, Br-H in hydrogen bromide, Br 87.2; formed C-Br in OB(O)CBr 67.8, C-H in nitromethane, C[N+](=O)[O-] 101.0; ΔH 175.2 - 168.8 = 6.4 kcal/mol

COC(C)(O)CF + ammonia, N → COC(C)(N)O + fluoromethane, CF; broken C-C in COC(C)(O)CF 89.0, N-H in ammonia, N 107.2; formed C-N in COC(C)(N)O 90.7, C-H in fluoromethane, CF 101.0; ΔH 196.2 - 191.7 = 4.5 kcal/mol

O=[N+]([O-])c1cc2ccccc2[nH]1 + hydrogen fluoride, F → O=[N+]([O-])c1cc2cccc(F)c2[nH]1 + hydrogen, [H][H]; broken C-H in O=[N+]([O-])c1cc2ccccc2[nH]1 114.2, F-H in hydrogen fluoride, F 136.3; formed C-F in O=[N+]([O-])c1cc2cccc(F)c2[nH]1 125.7, H-H in hydrogen, [H][H] 104.1; ΔH 250.5 - 229.8 = 20.7 kcal/mol

CC(C)C(C)(C)CC(N)=O + methane, C → CCC(N)=O + CC(C)C(C)C; broken C-C in CC(C)C(C)(C)CC(N)=O 81.4, C-H in methane, C 104.7; formed C-C in CCC(N)=O 86.6, C-H in CC(C)C(C)C 96.6; ΔH 186.1 - 183.2 = 2.9 kcal/mol

Nc1cc([N+](=O)[O-])no1 + hydrogen sulfide, S → NS + O=[N+]([O-])c1ccon1; broken N-C in Nc1cc([N+](=O)[O-])no1 115.1, S-H in hydrogen sulfide, S 90.9; formed N-S in NS 66.6, C-H in O=[N+]([O-])c1ccon1 119.9; ΔH 206.0 - 186.5 = 19.5 kcal/mol